Enthalpies of homolysis (calculated, gas phase, 298.15 K, from a machine-learned potential, ±2 kJ/mol):

C=CC=CSC(C=C)C(=O)OC

bond: radicals formed | enthalpy of homolysis (kJ/mol)
- C-S: C=CC=C[S] + C=C[CH]C(=O)OC | 183
- C-C: C=C[CH]SC=CC=C + CO[C]=O | 306
- C-H: C=CC=CS[C](C=C)C(=O)OC + hydrogen atom ([H]) | 330
- C-O: C=CC=CSC(C=C)C([O])=O + methyl radical ([CH3]) | 353
- C-S: [CH]=CC=C + C=CC([S])C(=O)OC | 370
- C-C: C=CC=CS[CH]C(=O)OC + vinyl radical ([CH]=C) | 371
- C-H: C=[C]C=CSC(C=C)C(=O)OC + hydrogen atom ([H]) | 415
- C-H: [CH2]OC(=O)C(C=C)SC=CC=C + hydrogen atom ([H]) | 417
- C-O: C=CC=CSC([C]=O)C=C + methoxy radical (C[O]) | 419
- C-H: C=C[C]=CSC(C=C)C(=O)OC + hydrogen atom ([H]) | 431
- C-H: C=CC=[C]SC(C=C)C(=O)OC + hydrogen atom ([H]) | 438
- C-H: C=[C]C(SC=CC=C)C(=O)OC + hydrogen atom ([H]) | 457
- C-H: [CH]=CC(SC=CC=C)C(=O)OC + hydrogen atom ([H]) | 466
- C-H: [CH]=CC=CSC(C=C)C(=O)OC + hydrogen atom ([H]) | 468
- C-C: vinyl radical ([CH]=C) + [CH]=CSC(C=C)C(=O)OC | 487

C=CC=CSCC=C

- C-S: C=CC=C[S] + allyl radical ([CH2]C=C) | 209
- C-H: C=C[CH]SC=CC=C + hydrogen atom ([H]) | 345
- C-S: [CH]=CC=C + C=CC[S] | 368
- C-C: [CH2]SC=CC=C + vinyl radical ([CH]=C) | 393
- C-H: C=[C]C=CSCC=C + hydrogen atom ([H]) | 418
- C-H: C=C[C]=CSCC=C + hydrogen atom ([H]) | 431
- C-H: C=CC=[C]SCC=C + hydrogen atom ([H]) | 436
- C-H: C=[C]CSC=CC=C + hydrogen atom ([H]) | 450
- C-H: [CH]=CCSC=CC=C + hydrogen atom ([H]) | 468
- C-H: [CH]=CC=CSCC=C + hydrogen atom ([H]) | 468
- C-C: vinyl radical ([CH]=C) + [CH]=CSCC=C | 487

C=CCC(C=C)SC=C

- C-S: C=C[CH]CC=C + C=C[S] | 227
- C-C: allyl radical ([CH2]C=C) + C=C[CH]SC=C | 240
- C-H: C=CC[C](C=C)SC=C + hydrogen atom ([H]) | 344
- C-H: C=C[CH]C(C=C)SC=C + hydrogen atom ([H]) | 359
- C-S: C=CCC([S])C=C + vinyl radical ([CH]=C) | 361
- C-C: C=CC[CH]SC=C + vinyl radical ([CH]=C) | 396
- C-C: vinyl radical ([CH]=C) + [CH2]C(C=C)SC=C | 420
- C-H: C=[C]SC(C=C)CC=C + hydrogen atom ([H]) | 434
- C-H: C=[C]CC(C=C)SC=C + hydrogen atom ([H]) | 454
- C-H: C=[C]C(CC=C)SC=C + hydrogen atom ([H]) | 457
- C-H: [CH]=CSC(C=C)CC=C + hydrogen atom ([H]) | 466
- C-H: [CH]=CC(CC=C)SC=C + hydrogen atom ([H]) | 467
- C-H: [CH]=CCC(C=C)SC=C + hydrogen atom ([H]) | 467